Computed geometry (isolated molecules, Å, at the energy minimum)

**CC(C)(C)N1CC[C@H](Cl)[C@H]([C@@H](O)[C@@H]2O[C@H]3C[C@H]3CS2)C1, C15H26ClNO2S**

Rotational constants (GHz): 0.454, 0.193, 0.159

46
CC(C)(C)N1CC[C@H](Cl)[C@H]([C@@H](O)[C@@H]2O[C@H]3C[C@H]3CS2)C1
C 2.6351 1.2048 1.4048
O -1.3685 1.9768 2.1919
H 0.2926 2.0147 0.3105
H -2.0729 -1.9529 1.1386
H 0.3992 -0.3333 -2.9843
H -3.9926 -1.5408 2.5454
H -6.1402 -0.5678 1.7063
H -0.0270 0.0398 -1.1210
C 2.2778 -1.9484 -1.8356
N 2.0024 0.3199 -0.7755
C -1.1997 0.8821 1.2981
H 2.9820 -0.8128 0.7453
H 0.5995 -1.0083 0.1392
H 2.7173 2.2120 0.9889
C 1.2209 1.0427 1.9227
H 3.9034 1.0347 -2.4169
H 1.7660 -0.4187 -4.0773
H 3.9625 0.4173 -0.0562
S -2.5618 -0.5462 -0.7441
C -5.2454 -0.4067 1.1253
H -2.0710 1.7378 -0.4889
H 3.3436 1.1164 2.2280
H 1.2552 -2.2723 -1.6431
C 1.4222 0.0068 -3.1348
C 3.7804 -0.0486 -2.4295
H -4.2955 0.8671 2.6783
H -1.2952 -0.0530 1.8555
H 2.6178 -2.4441 -2.7454
H 2.9083 -2.2895 -1.0142
C 0.6612 0.0047 -0.2868
H 3.9618 -0.4055 -3.4424
C 0.2258 1.0195 0.7642
H -5.3776 -0.3260 0.0561
C -3.9554 -1.0317 1.5910
H 1.4217 1.0931 -3.2220
H -3.4127 -2.5407 0.1575
C 2.9654 0.1993 0.3144
C 2.3608 -0.4274 -2.0074
C -4.1599 0.4560 1.6871
H 4.5374 -0.4963 -1.7879
C -2.9835 -1.6531 0.6217
C -2.3079 0.9561 0.2337
H -2.3020 2.2103 2.1631
O -3.5268 1.3792 0.8299
Cl 1.1175 -0.4891 2.8865
H 0.9578 1.8221 2.6296

**CC(C)(C)N1CC[C@H](Cl)[C@H]([C@@H](O)[C@@H]2O[C@H]3C[C@@H]3CS2)C1, C15H26ClNO2S**

Rotational constants (GHz): 0.406, 0.185, 0.145

46
CC(C)(C)N1CC[C@H](Cl)[C@H]([C@@H](O)[C@@H]2O[C@H]3C[C@@H]3CS2)C1
H 0.4878 -0.3704 4.9615
Cl -0.3182 3.7533 -0.6002
N 0.5245 0.8502 1.7997
C -1.4409 0.8314 3.3772
H -2.6389 -2.5797 -4.3331
H -0.4861 -0.3405 0.4340
C -0.2394 0.7084 0.5627
H 0.9677 1.2642 4.5523
S -1.4191 -0.5177 -3.8411
C -0.8815 -2.9682 -3.0827
C 0.5897 1.1550 -0.6365
H -1.1813 1.2800 0.5846
C 0.4666 -2.3795 -2.9335
H 0.5662 -1.7204 2.2194
C -0.5686 -0.4888 -2.1714
O 0.5516 -1.3629 -1.9834
H -0.0386 2.8878 2.0855
H -1.0252 1.5789 -1.9929
H -1.3119 1.8719 3.6737
H 0.9201 -2.0887 -3.8756
H 1.8438 -0.1069 3.8536
C 0.8585 2.2566 2.0127
H -1.4516 -2.8748 -2.1663
O 0.7908 1.3670 -2.9680
H 1.9831 3.8136 1.0389
H -1.3372 -0.7414 -1.4414
H 1.4951 0.5431 -0.6637
H 2.6614 2.1890 0.8634
C -0.1234 0.9560 -1.9694
H 0.2909 -4.3474 -1.8531
H -0.5722 -1.8193 3.5724
C -0.3342 -1.2852 2.6532
H 1.4102 2.3578 2.9429
C 1.0655 2.5925 -0.4706
H -1.8666 0.2942 4.2254
H 0.4185 1.1372 -3.8254
C -1.5838 -2.3361 -4.2405
C 1.7331 2.7652 0.8790
C -0.1073 0.1938 2.9718
H -1.1653 -1.4413 1.9675
C 0.8614 0.2575 4.1534
H -1.0782 -2.4983 -5.1901
H 1.7242 2.8673 -1.2875
H -2.1643 0.7932 2.5628
H 0.7997 -4.4330 -3.6034
C 0.3236 -3.8644 -2.8179

**CC(=O)NC/C(O)=C/CC#N, C7H10N2O2**

Rotational constants (GHz): 2.433, 0.460, 0.442

21
CC(=O)NC/C(O)=C/CC#N
C -1.2980 -0.7250 3.2711
N 4.1923 1.4862 -1.9937
C -1.3152 -0.7313 1.7685
C 0.0005 0.0059 -1.0335
H -1.2723 1.6340 -0.5337
C 3.2255 0.8980 -2.2302
C 0.8185 0.7596 -1.7745
H -0.8209 1.2427 1.6975
H 2.1084 -0.8667 -2.2632
H 1.8207 0.2322 -3.6055
H -2.0855 0.0654 -0.6179
O -1.5380 -1.7586 1.1314
H 0.6379 1.8219 -1.8386
N -1.0798 0.4436 1.1494
H -2.2753 -1.0462 3.6240
C -1.1764 0.5778 -0.2992
C 1.9819 0.1815 -2.5273
H -0.5658 -1.4532 3.6106
H -0.4734 -1.6865 -0.2976
H -1.0650 0.2499 3.6919
O 0.1799 -1.3311 -0.9297